**Calculated deprotonation enthalpy by substituent (isolated molecules, 298.15 K, from a machine-learned potential, ±0.02 eV)**

| substituent | molecule | product | deprotonation enthalpy (eV) |
| --- | --- | --- | --- |
| amino | NC(=O)C1CCN(N)CC1 | NC(=O)[C-]1CCN(N)CC1 | 16.118 |
| methyl | CN1CCC(C(N)=O)CC1 | CN1CC[C-](C(N)=O)CC1 | 16.191 |
| dimethylamino | CN(C)N1CCC(C(N)=O)CC1 | CN(C)N1CC[C-](C(N)=O)CC1 | 16.156 |
| chloro | NC(=O)C1CCN(Cl)CC1 | NC(=O)[C-]1CCN(Cl)CC1 | 15.932 |
| fluoro | NC(=O)C1CCN(F)CC1 | NC(=O)[C-]1CCN(F)CC1 | 15.878 |
| hydroxymethyl | NC(=O)C1CCN(CO)CC1 | NC(=O)[C-]1CCN(CO)CC1 | 16.083 |
| phenyl | NC(=O)C1CCN(c2ccccc2)CC1 | NC(=O)[C-]1CCN(c2ccccc2)CC1 | 15.984 |
| bromo | NC(=O)C1CCN(Br)CC1 | NC(=O)[C-]1CCN(Br)CC1 | 15.923 |